Calculated reaction enthalpies from bond strengths (gas phase, 298.15 K, bond dissociation enthalpies in kJ/mol, ±3 kJ/mol)

Fc1ccc(C#CC[SiH3])cc1 + chlorine (ClCl) → Fc1ccc(C#CC[SiH3])cc1Cl + hydrogen chloride (Cl): ΔH -110.7 kJ/mol
  broken: C-H in Fc1ccc(C#CC[SiH3])cc1 482.0, Cl-Cl in chlorine (ClCl) 242.0
  formed: C-Cl in Fc1ccc(C#CC[SiH3])cc1Cl 403.6, H-Cl in hydrogen chloride (Cl) 431.1

NCc1cccc(CCCc2ccccc2)c1 + hydrogen fluoride (F) → fluoromethylbenzene (FCc1ccccc1) + CCc1cccc(CN)c1: ΔH 60.0 kJ/mol
  broken: C-C in NCc1cccc(CCCc2ccccc2)c1 329.4, F-H in hydrogen fluoride (F) 570.3
  formed: C-F in fluoromethylbenzene (FCc1ccccc1) 414.0, C-H in CCc1cccc(CN)c1 425.7